Vibrations (calculated, gas phase, harmonic)

C=C(C)[C@@H]1CCC=C[C@@H]1S, C9H14S:

Vibrational wavenumbers, cm⁻¹: 54, 97, 143, 164, 193, 226, 242, 259, 334, 364, 437, 459, 492, 514, 596, 654, 713, 738, 751, 855, 876, 904, 919, 927, 968, 991, 999, 1025, 1032, 1063, 1070, 1091, 1122, 1169, 1211, 1224, 1269, 1278, 1322, 1336, 1344, 1380, 1412, 1421, 1424, 1452, 1483, 1490, 1499, 1505, 1701, 1702, 2692, 2975, 3016, 3025, 3044, 3067, 3073, 3084, 3097, 3126, 3151, 3159, 3181, 3240
Zero-point energy: 129.8 kcal/mol
Entropy at 298.15 K (vibrations below 60 cm^-1 counted as 60): 420.8 J/(mol K)
Rotational constants (GHz): 1.517, 0.972, 0.768

CN(c1cc(C(N)=O)c[nH]1)[C@@H]1CC[C@@H]2[C@H](CCN2CCO)C1, C16H26N4O2:

Vibrational wavenumbers, cm⁻¹: 19, 26, 34, 46, 64, 68, 88, 119, 123, 141, 160, 176, 194, 228, 234, 247, 260, 292, 325, 334, 383, 389, 398, 406, 434, 459, 488, 503, 506, 520, 524, 534, 552, 574, 617, 624, 639, 662, 701, 725, 754, 794, 795, 822, 852, 855, 879, 904, 909, 941, 962, 969, 974, 985, 1007, 1021, 1029, 1070, 1083, 1089, 1102, 1103, 1118, 1124, 1132, 1141, 1147, 1155, 1170, 1179, 1198, 1206, 1222, 1237, 1239, 1246, 1256, 1272, 1276, 1282, 1285, 1305, 1320, 1323, 1340, 1354, 1370, 1372, 1380, 1381, 1392, 1401, 1412, 1415, 1419, 1449, 1450, 1451, 1460, 1490, 1491, 1496, 1498, 1503, 1507, 1520, 1526, 1532, 1549, 1614, 1631, 1753, 2880, 2944, 2974, 3001, 3005, 3009, 3011, 3021, 3030, 3035, 3054, 3071, 3076, 3081, 3083, 3088, 3091, 3099, 3112, 3130, 3260, 3265, 3591, 3669, 3720, 3736
Zero-point energy: 264.1 kcal/mol
Entropy at 298.15 K (vibrations below 60 cm^-1 counted as 60): 635.8 J/(mol K)
Rotational constants (GHz): 0.505, 0.122, 0.116